Conformers of CN(c1ccnc(Cl)c1)[C@@H]1N[C@H](CCc2ccn[nH]2)[C@H](N)N1, computed (isolated molecules, atoms numbered as in the SMILES, hydrogens last, ±0.4 kJ/mol):

conformer: shape | energy above the lowest (kJ/mol)
1: C1-N2-C3-C4 1°; C1-N2-C10-N11 63°; N11-C12-C13-C14 158°; C12-C13-C14-C15 61°; C13-C14-C15-C16 -153°; hydrogen bond N19-H···N21 2.02 Å | 0.0
2: C1-N2-C3-C4 -18°; C1-N2-C10-N11 -168°; N11-C12-C13-C14 160°; C12-C13-C14-C15 61°; C13-C14-C15-C16 -152°; hydrogen bond N19-H···N21 2.03 Å | 7.6
3: C1-N2-C3-C4 160°; C1-N2-C10-N11 -169°; N11-C12-C13-C14 161°; C12-C13-C14-C15 59°; C13-C14-C15-C16 -148°; hydrogen bond N19-H···N21 2.06 Å | 7.7
4: C1-N2-C3-C4 -2°; C1-N2-C10-N11 -93°; N11-C12-C13-C14 64°; C12-C13-C14-C15 -74°; C13-C14-C15-C16 -70° | 13.3
5: C1-N2-C3-C4 -164°; C1-N2-C10-N11 71°; N11-C12-C13-C14 67°; C12-C13-C14-C15 175°; C13-C14-C15-C16 -107° | 16.1